# Computed reaction energies (isolated molecules, 298.15 K, machine-learned potential, ±0.6 kcal/mol)

| reaction | type | reaction enthalpy (kcal/mol) |
| --- | --- | --- |
| CC(=O)CC=NC(C)=O + O ⇌ CC(=O)N=CCC(C)(O)O | hydration of the carbonyl group | -7.5 |
| CC(=O)CC=NC(C)=O + C#N ⇌ CC(=O)N=CCC(C)(O)C#N | addition of hydrogen cyanide to the carbonyl group | -13.8 |
| CC(=O)CC=NC(C)=O + ClCl ⇌ CC(=O)N=CCC(=O)CCl + Cl | chlorination of a saturated carbon | -24.8 |
| CC(=O)CC=NC(C)=O + CO ⇌ COC(C)(O)CC=NC(C)=O | addition of methanol to the carbonyl group | -11.4 |